**Geometry (calculated, gas phase, Å, at the energy minimum)**

18
C7H10O
H -1.5525 -1.1217 0.6999
H 2.5486 -3.5229 -1.1996
C 1.1936 -0.6036 0.6808
C 1.7311 -1.7535 -0.0424
C -0.3828 1.3370 0.6347
H 0.8217 -0.9166 1.6563
O -0.1679 1.4941 1.8169
H -0.8163 -1.7686 -0.7699
H -1.9195 -0.3967 -0.8704
H -1.9512 1.9225 -0.7144
C 2.1595 -2.6931 -0.6646
H -1.4661 3.1695 0.4624
C -1.1132 2.3713 -0.1826
C 0.0633 0.0799 -0.0919
H 0.4280 0.3692 -1.0812
C -1.1349 -0.8553 -0.2713
H 1.9946 0.1105 0.8721
H -0.4359 2.7781 -0.9345
SMILES: C#CC[C@@H](C)C(C)=O

17
C7H10
H 4.2758 -0.6803 -0.1107
H 0.6997 1.3276 -1.1363
C 0.1038 0.6049 1.4528
H -3.5654 -0.5170 -0.7491
H -0.1165 -1.2139 0.3323
C -2.5662 -0.7786 -0.4333
H -1.8517 1.1870 -0.4844
C -0.2157 -0.1398 0.1601
H -0.5599 0.2845 2.2540
H -2.3636 -1.8233 -0.2364
C 3.2790 -0.4089 -0.3539
C 0.7672 0.2512 -0.9580
H -0.0280 1.6797 1.3145
C 2.1496 -0.0993 -0.6407
C -1.6181 0.1445 -0.2838
H 0.4764 -0.2440 -1.8852
H 1.1335 0.4256 1.7582
SMILES: C#CC[C@@H](C)C=C